# Computed bonds broken and formed (isolated molecules, 298.15 K, bond dissociation enthalpies in kJ/mol, from a machine-learned potential, ±2 kJ/mol)

CCc1ccc2c([N+](=O)[O-])c[nH]c2c1 + chlorine, ClCl → hydrogen chloride, Cl + CC(Cl)c1ccc2c([N+](=O)[O-])c[nH]c2c1; broken H-C in CCc1ccc2c([N+](=O)[O-])c[nH]c2c1 365.0, Cl-Cl in chlorine, ClCl 242.0; formed H-Cl in hydrogen chloride, Cl 431.1, C-Cl in CC(Cl)c1ccc2c([N+](=O)[O-])c[nH]c2c1 301.5; ΔH 607.0 - 732.6 = -125.6 kJ/mol

CC(C)CC=CCC(C)C + hydrogen chloride, Cl → CC(C)CC=CCl + isobutane, CC(C)C; broken C-C in CC(C)CC=CCC(C)C 424.5, Cl-H in hydrogen chloride, Cl 431.1; formed C-Cl in CC(C)CC=CCl 401.0, C-H in isobutane, CC(C)C 425.8; ΔH 855.6 - 826.8 = 28.8 kJ/mol

CCc1csc(NC(C)=O)n1 + water, O → methanol, CO + CCc1csc(NC=O)n1; broken C-C in CCc1csc(NC(C)=O)n1 378.4, O-H in water, O 496.4; formed C-O in methanol, CO 384.1, C-H in CCc1csc(NC=O)n1 400.3; ΔH 874.8 - 784.4 = 90.4 kJ/mol